Calculated proton affinities (isolated molecules, 298.15 K, ±0.4 kcal/mol):

OOCCBr:

ion formed: atom | proton affinity (kcal/mol)
O[OH+]CCBr: O | 179.2
[OH2+]OCCBr: O | 177.2

OOCCC(F)(F)F:

O[OH+]CCC(F)(F)F: O | 175.0
[OH2+]OCCC(F)(F)F: O | 172.3

OOCCC1CC1:

O[OH+]CCC1CC1: O | 189.2
[OH2+]OCCC1CC1: O | 186.2

OOCCCCl:

O[OH+]CCCCl: O | 186.6
[OH2+]OCCCCl: O | 182.8